Heats of reaction, calculated (isolated molecules, 298.15 K, from a machine-learned potential, ±0.6 kcal/mol):

| reaction | heat of reaction (kcal/mol) |
| --- | --- |
| C=CC(C)(C)CC#N → C#CC(C)(C)CC#N + hydrogen, [H][H] | 40.7 |
| C#CC(C)CC#N + ethane, CC → C#CC(C)(C)CC#N + methane, C | -5.4 |
| propyne, C#CC + CC(C)CC#N → C#CC(C)(C)CC#N + methane, C | -2.9 |
| C#CC(C)(C)CC(N)=O → C#CC(C)(C)CC#N + water, O | 17.1 |
| C#CC(C)(C)C(Cl)C#N + hydrogen chloride, Cl → C#CC(C)(C)CC#N + chlorine, ClCl | 22.7 |
| C#CC(C)(CCl)CC#N + hydrogen chloride, Cl → C#CC(C)(C)CC#N + chlorine, ClCl | 27.1 |
| C#CC(C)(C)CC(C)O → C#CC(C)(C)CC(C)=O + hydrogen, [H][H] | 14.9 |
| C=CC(C)(C)CC(C)=O → C#CC(C)(C)CC(C)=O + hydrogen, [H][H] | 40.1 |
| C#CC(C)(CCl)CC(C)=O + hydrogen chloride, Cl → C#CC(C)(C)CC(C)=O + chlorine, ClCl | 28.5 |
| C#CC(C)(C)C(Cl)C(C)=O + hydrogen chloride, Cl → C#CC(C)(C)CC(C)=O + chlorine, ClCl | 27.3 |
| C#CC(C)(C)CC(C)=NC + water, O → C#CC(C)(C)CC(C)=O + methylamine, CN | 0.5 |
| C#CC(C)(C)CC(C)(O)O → C#CC(C)(C)CC(C)=O + water, O | 5.3 |
| C#CC(C)(C)CC(C)(O)C#N → C#CC(C)(C)CC(C)=O + hydrogen cyanide, C#N | 10.8 |
| C#CC(C)(C)CC(C)=NO + water, O → C#CC(C)(C)CC(C)=O + hydroxylamine, NO | 11.4 |